## Bond lengths and angles, calculated (gas phase, atoms numbered as in the SMILES, hydrogens last)

### CC[C@H]1CNC[C@H]2[C@@](OC)(OC(C)=O)CCC[C@]12C(=O)O

bond,length (Å)
C1-C2,1.523
C2-C3,1.529
C3-C4,1.545
C4-N5,1.463
N5-C6,1.475
C6-C7,1.530
C7-C8,1.527
C8-O9,1.391
O9-C10,1.417
C8-O11,1.449
O11-C12,1.358
C12-C13,1.498
C12=O14,1.201
C8-C15,1.541
C15-C16,1.535
C16-C17,1.521
C17-C18,1.545
C18-C19,1.556
C19=O20,1.208
C19-O21,1.326
C18-C3,1.562
C18-C7,1.550

angle,value (degrees)
C1-C2-C3,112.6
C2-C3-C4,112.3
C2-C3-C18,113.0
C4-C3-C18,111.9
C3-C4-N5,110.0
C4-N5-C6,112.4
N5-C6-C7,107.8
C6-C7-C8,116.5
C6-C7-C18,114.7
C8-C7-C18,112.2
C7-C8-O9,107.2
C7-C8-O11,112.6
C7-C8-C15,108.2
O9-C8-O11,112.6

### CC[C@H]1CNC[C@@H]2[C@](OC)(OC(C)=O)CCC[C@]12C(=O)O

bond,length (Å)
C1-C2,1.524
C2-C3,1.535
C3-C4,1.526
C4-N5,1.453
N5-C6,1.454
C6-C7,1.530
C7-C8,1.540
C8-O9,1.393
O9-C10,1.417
C8-O11,1.453
O11-C12,1.354
C12-C13,1.503
C12=O14,1.200
C8-C15,1.522
C15-C16,1.520
C16-C17,1.522
C17-C18,1.537
C18-C19,1.528
C19=O20,1.207
C19-O21,1.342
C18-C3,1.570
C18-C7,1.555

angle,value (degrees)
C1-C2-C3,113.4
C2-C3-C4,111.0
C2-C3-C18,114.8
C4-C3-C18,109.6
C3-C4-N5,108.8
C4-N5-C6,110.1
N5-C6-C7,110.0
C6-C7-C8,110.7
C6-C7-C18,112.1
C8-C7-C18,110.8
C7-C8-O9,106.4
C7-C8-O11,112.1
C7-C8-C15,112.8
O9-C8-O11,110.2

### CC[C@H]1CNCC[C@H]1OC(=O)[C@@H]1CC[C@H]2CNCCN[C@@H]2CC1

bond,length (Å)
C1-C2,1.523
C2-C3,1.526
C3-C4,1.531
C4-N5,1.458
N5-C6,1.459
C6-C7,1.526
C7-C8,1.520
C8-O9,1.447
O9-C10,1.347
C10=O11,1.206
C10-C12,1.511
C12-C13,1.526
C13-C14,1.527
C14-C15,1.532
C15-C16,1.528
C16-N17,1.464
N17-C18,1.457
C18-C19,1.515
C19-N20,1.461
N20-C21,1.465
C21-C22,1.527
C22-C23,1.526
C8-C3,1.524
C23-C12,1.541
C21-C15,1.543

angle,value (degrees)
C1-C2-C3,114.3
C2-C3-C4,110.8
C2-C3-C8,113.0
C4-C3-C8,110.3
C3-C4-N5,114.7
C4-N5-C6,111.2
N5-C6-C7,113.4
C6-C7-C8,111.3
C7-C8-O9,109.5
C7-C8-C3,111.8
O9-C8-C3,106.5
C8-O9-C10,116.5
O9-C10-O11,123.8
O9-C10-C12,110.5

### CC[C@H]1CNCN(C)C1

bond,length (Å)
C1-C2,1.523
C2-C3,1.524
C3-C4,1.527
C4-N5,1.459
N5-C6,1.442
C6-N7,1.460
N7-C8,1.450
N7-C9,1.456
C9-C3,1.523

angle,value (degrees)
C1-C2-C3,114.2
C2-C3-C4,110.7
C2-C3-C9,112.2
C4-C3-C9,108.8
C3-C4-N5,113.8
C4-N5-C6,110.7
N5-C6-N7,113.1
C6-N7-C8,110.2
C6-N7-C9,109.8
C8-N7-C9,110.5
N7-C9-C3,111.2

### CC[C@H]1CNCO[C@H]2[C@H](CN(C)C)C[C@H](S)C[C@@H]12

bond,length (Å)
C1-C2,1.525
C2-C3,1.533
C3-C4,1.531
C4-N5,1.464
N5-C6,1.425
C6-O7,1.424
O7-C8,1.420
C8-C9,1.530
C9-C10,1.531
C10-N11,1.457
N11-C12,1.453
N11-C13,1.452
C9-C14,1.533
C14-C15,1.526
C15-S16,1.837
C15-C17,1.529
C17-C18,1.525
C18-C3,1.536
C18-C8,1.532

angle,value (degrees)
C1-C2-C3,114.5
C2-C3-C4,109.9
C2-C3-C18,110.5
C4-C3-C18,114.7
C3-C4-N5,117.2
C4-N5-C6,119.7
N5-C6-O7,116.0
C6-O7-C8,115.4
O7-C8-C9,105.6
O7-C8-C18,113.8
C9-C8-C18,111.7
C8-C9-C10,110.2
C8-C9-C14,110.4
C10-C9-C14,115.6

### CC[C@H]1CNCO[C@H]2[C@H](CN(C)C)C[C@@H](S)C[C@@H]12

bond,length (Å)
C1-C2,1.524
C2-C3,1.534
C3-C4,1.537
C4-N5,1.462
N5-C6,1.446
C6-O7,1.403
O7-C8,1.430
C8-C9,1.528
C9-C10,1.529
C10-N11,1.456
N11-C12,1.452
N11-C13,1.452
C9-C14,1.528
C14-C15,1.522
C15-S16,1.818
C15-C17,1.522
C17-C18,1.533
C18-C3,1.563
C18-C8,1.529

angle,value (degrees)
C1-C2-C3,113.1
C2-C3-C4,110.0
C2-C3-C18,114.5
C4-C3-C18,113.5
C3-C4-N5,111.9
C4-N5-C6,115.2
N5-C6-O7,111.9
C6-O7-C8,112.1
O7-C8-C9,108.5
O7-C8-C18,111.1
C9-C8-C18,113.5
C8-C9-C10,111.7
C8-C9-C14,111.9
C10-C9-C14,110.8